Calculated bond dissociation enthalpies of O=C(NCF)c1cccc(S)c1 (isolated molecules, 298.15 K, ±0.5 kcal/mol)

{"bond": "C-N", "radicals_formed": "O=[C]c1cccc(S)c1 + [NH]CF", "bond_dissociation_enthalpy_kcal_per_mol": 93.0}
{"bond": "C-N", "radicals_formed": "[NH]C(=O)c1cccc(S)c1 + [CH2]F", "bond_dissociation_enthalpy_kcal_per_mol": 97.2}
{"bond": "C-F", "radicals_formed": "[CH2]NC(=O)c1cccc(S)c1 + [F] (fluorine atom)", "bond_dissociation_enthalpy_kcal_per_mol": 106.4}
{"bond": "C-C", "radicals_formed": "O=[C]NCF + Sc1c[c]ccc1", "bond_dissociation_enthalpy_kcal_per_mol": 99.4}
{"bond": "C-S", "radicals_formed": "O=C(NCF)c1c[c]ccc1 + [SH] (sulfanyl radical)", "bond_dissociation_enthalpy_kcal_per_mol": 85.9}
{"bond": "N-H", "radicals_formed": "O=C([N]CF)c1cccc(S)c1 + [H] (hydrogen atom)", "bond_dissociation_enthalpy_kcal_per_mol": 106.0}
{"bond": "C-H", "radicals_formed": "O=C(N[CH]F)c1cccc(S)c1 + [H] (hydrogen atom)", "bond_dissociation_enthalpy_kcal_per_mol": 96.4}
{"bond": "C-H", "radicals_formed": "O=C(NCF)c1[c]ccc(S)c1 + [H] (hydrogen atom)", "bond_dissociation_enthalpy_kcal_per_mol": 109.3}
{"bond": "C-H", "radicals_formed": "O=C(NCF)c1c[c]cc(S)c1 + [H] (hydrogen atom)", "bond_dissociation_enthalpy_kcal_per_mol": 113.0}
{"bond": "C-H", "radicals_formed": "O=C(NCF)c1cc[c]c(S)c1 + [H] (hydrogen atom)", "bond_dissociation_enthalpy_kcal_per_mol": 113.3}
{"bond": "S-H", "radicals_formed": "O=C(NCF)c1cccc([S])c1 + [H] (hydrogen atom)", "bond_dissociation_enthalpy_kcal_per_mol": 81.4}
{"bond": "C-H", "radicals_formed": "O=C(NCF)c1[c]c(S)ccc1 + [H] (hydrogen atom)", "bond_dissociation_enthalpy_kcal_per_mol": 109.3}